Computed enthalpies of isomers (gas phase, 298.15 K, ±0.013 eV)

C22H29NO:

isomer: ΔH relative to the lowest isomer listed (eV)
- C[C@@]12CCCC[C@]1(C)C[C@H](Cc1ccc3ncccc3c1)OCC2: 0.000
- C[C@@]12CCCC[C@]1(C)C[C@@H](Cc1ccc3ncccc3c1)OCC2: 0.026
- C[C@@]12CCCC[C@@]1(C)C[C@@H](Cc1ccc3ncccc3c1)OCC2: 0.028
- C[C@@]12CCCC[C@@]1(C)C[C@H](Cc1ccc3ncccc3c1)OCC2: 0.031

C15H26N2O:

- C#C[C@@H](N)[C@@H]1CCCC[C@@H]2[C@@H](C)[C@@H](OC)NC[C@H]21: 0.000
- C#C[C@@H](N)[C@@H]1CCCC[C@H]2[C@@H](C)[C@H](OC)NC[C@H]12: 0.032
- C#C[C@@H](N)[C@@H]1CCCC[C@@H]2[C@@H](C)[C@H](OC)NC[C@H]21: 0.092
- C#C[C@@H](N)[C@@H]1CCCC[C@H]2[C@H](C)[C@@H](OC)NC[C@H]12: 0.151

C17H21F5O:

- CCOc1ccccc1[C@@H](C(F)F)[C@]1(F)CC[C@H](C(F)F)CC1: 0.000
- CCOc1ccccc1[C@@H](C(F)F)[C@]1(F)CC[C@@H](C(F)F)CC1: 0.020

C7H10ClNO2:

- O=C[C@@H]1O[C@@H](Cl)[C@@H]2NCC[C@@H]21: 0.000
- O=C[C@@H]1O[C@@H](Cl)[C@H]2NCC[C@H]21: 0.096
- O=C[C@@H]1O[C@H](Cl)[C@@H]2NCC[C@@H]21: 0.117
- O=C[C@@H]1O[C@@H](Cl)[C@H]2NCC[C@@H]21: 0.587